Bonds broken and formed, computed (gas phase, 298.15 K, bond dissociation enthalpies in kJ/mol, from a machine-learned potential, ±1.9 kJ/mol):

CC1CCC1Br + CCl → C + CC1CC(Cl)C1Br; broken H-C in CC1CCC1Br 417, C-Cl in CCl 350; formed H-C in C 438, C-Cl in CC1CC(Cl)C1Br 357; ΔH 767 - 795 = -28 kJ/mol